Acidities, calculated (isolated molecules, 298.15 K, machine-learned potential, ±0.02 eV):

C#CC1CCC(O)CC1:

ion formed: atom | deprotonation enthalpy (eV)
- C#CC1CCC([O-])CC1: O | 16.075
- [C-]#CC1CCC(O)CC1: C | 16.280

O=C1CC([N+](=O)[O-])CCN1:

- O=C1C[C-]([N+](=O)[O-])CCN1: C | 15.087
- O=C1CC([N+](=O)[O-])CC[N-]1: N | 15.298
- O=C1[CH-]C([N+](=O)[O-])CCN1: C | 15.510

CC(=O)c1cccc(C(=O)OCCO)c1:

- [CH2-]C(=O)c1cccc(C(=O)OCCO)c1: C | 15.433
- CC(=O)c1cccc(C(=O)OCC[O-])c1: O | 15.633